Computed bonds broken and formed (gas phase, 298.15 K, bond dissociation enthalpies in kJ/mol, ±2 kJ/mol)

CCSC(=O)CC(C)(C)C + chloromethane, CCl -> CSC(=O)CC(C)(C)C + chloroethane, CCCl; broken S-C in CCSC(=O)CC(C)(C)C 325, C-Cl in chloromethane, CCl 350; formed S-C in CSC(=O)CC(C)(C)C 325, C-Cl in chloroethane, CCCl 354; ΔH 675 - 679 = -4 kJ/mol